Isomers, computed (gas phase, 298.15 K)

**C9H9ClO2 (±0.2 kcal/mol)**

isomer: relative enthalpy (kcal/mol)
COc1ccc([C@@H]2O[C@@H]2Cl)cc1: 0.9
COc1ccc([C@@H]2O[C@H]2Cl)cc1: 0.0

**C8H9FN2O3S (±0.7 kcal/mol)**

NC(=O)c1cccc(S(=O)(=O)NCF)c1: 0.0
CCO[C@@H](F)Sc1ccnc(C(=O)O)n1: 9.4
CC(=O)Nc1ncc(S(C)(=O)=O)cc1F: 9.5
NC(=O)CNS(=O)(=O)c1cccc(F)c1: 3.6